# Heats of reaction, computed (gas phase, 298.15 K, from a machine-learned potential, ±0.03 eV)

reaction	ΔH (eV)	ΔG (eV)
Cc1cocc1CCO + ClCl → Cc1c(CCO)coc1Cl + Cl	-1.191	-1.178
Cc1cocc1CCO + C → CCO + Cc1cocc1C	0.159	0.070
Cc1cocc1CCO + C → CCc1cocc1C + CO	0.311	0.210
Cc1cocc1CCO → C=Cc1cocc1C + O	0.330	-0.137
O=C(O)C(=O)C1CO1 + NO → O=C(O)C(=NO)C1CO1 + O	-0.602	-0.508
O=C(O)C(=O)C1CO1 + CO → COC(O)(C(=O)O)C1CO1	-0.665	-0.064
O=C(O)C(=O)C1CO1 + CN → CNC(=O)C(=O)C1CO1 + O	-0.512	-0.494
O=C(O)C(=O)C1CO1 + CN → CN=C(C(=O)O)C1CO1 + O	-0.297	-0.245
C1CCOCOC1 + ClCl → ClC1CCCOCO1 + Cl	-1.393	-1.390
C1CCOCOC1 + ClCl → ClC1CCOCOC1 + Cl	-1.303	-1.295
CCN(C=O)CCF + C → CCN(C=O)CC + CF	0.263	0.200
CCN(C=O)CCF + O → CCNCCF + O=CO	0.393	0.336
CCN(C=O)CCF + C → CC + CN(C=O)CCF	0.182	0.144
CCN(C=O)CCF + ClCl → CCN(C=O)CC(F)Cl + Cl	-1.348	-1.322
C=CCNC(=O)OCS + ClCl → C=CCNC(=O)OC(S)Cl + Cl	-1.114	-1.096
C=CCNC(=O)OCS + O → CC(O)CNC(=O)OCS	-0.596	-0.099
C=CCNC(=O)OCS + C=CC=C → O=C(NCC1CC=CCC1)OCS	-1.767	-1.114
C=CCNC(=O)OCS + Cl → O=C(NCCCCl)OCS	-0.631	-0.171
O=CC(O)C(O)C(=O)O + [H][H] → O=C(O)C(O)C(O)CO	-0.807	-0.445
O=CC(O)C(O)C(=O)O + ClCl → O=CC(O)C(O)(Cl)C(=O)O + Cl	-1.331	-1.291
O=CC(O)C(O)C(=O)O + ClCl → O=CC(O)(Cl)C(O)C(=O)O + Cl	-1.308	-1.260
O=CC(O)C(O)C(=O)O + C → CC(O)C(=O)O + O=CCO	0.254	0.115
C#CCCCC(C)=O + NO → C#CCCCC(C)=NO + O	-0.426	-0.330
C#CCCCC(C)=O + ClCl → C#CC(Cl)CCC(C)=O + Cl	-1.175	-1.151
C#CCCCC(C)=O + C → C#CCCC + CC(C)=O	0.155	0.052
C#CCCCC(C)=O + ClCl → C#CCC(Cl)CC(C)=O + Cl	-1.291	-1.263